## Computed bonds broken and formed (isolated molecules, 298.15 K, bond dissociation enthalpies in kJ/mol, ±2 kJ/mol)

NC(=O)C1CCOC1 + water (O) → NC(=O)O + tetrahydrofuran (C1CCOC1): ΔH -10 kJ/mol
  broken: C-C in NC(=O)C1CCOC1 360, O-H in water (O) 496
  formed: C-O in NC(=O)O 457, C-H in tetrahydrofuran (C1CCOC1) 409

CN(CC(C)(C)C)C(=O)CC1CC1 + chloromethane (CCl) → methane (C) + CN(CC(C)(C)C)C(=O)C(Cl)C1CC1: ΔH -20 kJ/mol
  broken: H-C in CN(CC(C)(C)C)C(=O)CC1CC1 379, C-Cl in chloromethane (CCl) 350
  formed: H-C in methane (C) 438, C-Cl in CN(CC(C)(C)C)C(=O)C(Cl)C1CC1 311

CN(C)c1nc(O)c[nH]1 + methane (C) → Cc1c[nH]c(N(C)C)n1 + water (O): ΔH -27 kJ/mol
  broken: C-O in CN(C)c1nc(O)c[nH]1 490, C-H in methane (C) 438
  formed: C-C in Cc1c[nH]c(N(C)C)n1 459, O-H in water (O) 496